# Geometry and vibrations, computed (gas phase, Å, at the energy minimum)

## C=C/C=C(\C(=O)CC(=O)O)c1ccncc1, C12H11NO3

27
C=C/C=C(\C(=O)CC(=O)O)c1ccncc1
C -3.6565 -2.2912 0.0320
C -2.3294 -2.1411 -0.0821
C -1.7419 -0.8284 -0.2589
C -0.4358 -0.5157 -0.4079
C 0.6333 -1.5562 -0.4113
O 0.4534 -2.6848 -0.8198
C 1.9974 -1.1665 0.1327
C 1.9408 -0.6640 1.5505
O 0.9657 -0.6476 2.2533
O 3.1499 -0.2397 1.9599
C -0.0329 0.9056 -0.5136
C -0.4454 1.8501 0.4241
C -0.0578 3.1754 0.2654
N 0.7021 3.6144 -0.7410
C 1.0955 2.7044 -1.6360
C 0.7619 1.3581 -1.5673
H -4.1017 -3.2648 0.1721
H -4.3233 -1.4401 -0.0187
H -1.6753 -2.9986 -0.0503
H -2.4439 0.0003 -0.2488
H 2.4570 -0.3920 -0.4816
H 2.6406 -2.0440 0.0968
H 3.0449 0.0468 2.8764
H -1.0369 1.5485 1.2769
H -0.3662 3.9208 0.9868
H 1.7047 3.0724 -2.4516
H 1.0999 0.6778 -2.3381

Harmonic vibrations (cm^-1): 16, 31, 43, 56, 85, 97, 135, 154, 174, 250, 260, 321, 330, 361, 385, 423, 452, 500, 513, 581, 611, 653, 666, 666, 676, 719, 761, 788, 843, 890, 913, 934, 936, 952, 977, 984, 988, 1004, 1008, 1028, 1092, 1104, 1151, 1164, 1210, 1233, 1242, 1249, 1292, 1302, 1320, 1348, 1376, 1404, 1439, 1446, 1457, 1528, 1593, 1620, 1645, 1670, 1742, 1815, 3075, 3130, 3138, 3146, 3170, 3175, 3187, 3203, 3220, 3247, 3766
Zero-point energy: 544.7 kJ/mol
Entropy at 298.15 K (vibrations below 60 cm^-1 counted as 60): 517.4 J/(mol K)
Rotational constants (GHz): 0.625, 0.446, 0.330

## O=C[C@@](CCO)(Oc1cnn[nH]1)[C@@H](O)[C@]12CCO[C@@H]1CCSC2, C14H21N3O5S

44
O=C[C@@](CCO)(Oc1cnn[nH]1)[C@@H](O)[C@]12CCO[C@@H]1CCSC2
O -2.8270 -0.4324 1.7907
C -2.5699 0.0979 0.7392
C -1.4585 -0.3799 -0.1991
C -1.2993 -1.8899 -0.1666
C -2.5381 -2.6701 -0.5996
O -2.7581 -2.6553 -1.9979
O -2.0140 0.0324 -1.4907
C -1.1592 0.2119 -2.5215
C -0.6717 -0.6058 -3.5078
N 0.1145 0.1499 -4.3245
N 0.1354 1.3803 -3.8896
N -0.6454 1.4285 -2.8021
C -0.1667 0.4334 0.0343
O -0.6109 1.7927 0.0585
C 0.7916 0.0657 1.1983
C 0.1645 0.0670 2.6011
C 0.1569 1.5566 2.9883
O 1.0383 2.2317 2.0584
C 1.8002 1.2077 1.4251
C 2.5565 1.6780 0.2060
C 3.4802 0.5473 -0.2495
S 2.6226 -1.0070 -0.6202
C 1.6372 -1.1782 0.8923
H -3.1341 0.9630 0.3656
H -0.4638 -2.1795 -0.8074
H -1.0652 -2.1725 0.8614
H -3.4202 -2.3171 -0.0592
H -2.3949 -3.7158 -0.3360
H -2.9729 -1.7517 -2.2405
H -0.8407 -1.6543 -3.6698
H -0.7177 2.2550 -2.2306
H 0.4322 0.2772 -0.8677
H -0.0639 2.2815 0.6951
H -0.8216 -0.3804 2.6556
H 0.8248 -0.4872 3.2694
H 0.5222 1.7220 4.0005
H -0.8279 2.0081 2.8864
H 2.5376 0.8303 2.1489
H 1.8808 1.9705 -0.5975
H 3.1604 2.5479 0.4697
H 3.9891 0.8128 -1.1740
H 4.2404 0.3584 0.5103
H 2.3054 -1.3488 1.7388
H 1.0508 -2.0816 0.7578

Harmonic vibrations (cm^-1): 21, 42, 58, 75, 82, 99, 103, 121, 136, 151, 162, 174, 208, 218, 247, 272, 282, 284, 307, 328, 340, 355, 369, 385, 421, 433, 455, 471, 494, 506, 544, 570, 616, 622, 653, 672, 688, 697, 712, 731, 760, 763, 785, 802, 822, 842, 862, 881, 890, 930, 935, 959, 980, 984, 997, 1002, 1015, 1035, 1050, 1072, 1077, 1079, 1080, 1100, 1112, 1121, 1127, 1139, 1156, 1159, 1197, 1211, 1223, 1232, 1236, 1249, 1255, 1268, 1289, 1314, 1322, 1330, 1330, 1344, 1372, 1374, 1376, 1379, 1392, 1402, 1409, 1418, 1431, 1436, 1455, 1464, 1468, 1476, 1490, 1504, 1514, 1520, 1536, 1622, 1781, 2958, 3013, 3031, 3035, 3042, 3044, 3048, 3054, 3059, 3066, 3101, 3107, 3108, 3118, 3120, 3150, 3166, 3285, 3580, 3631, 3830
Zero-point energy: 949.7 kJ/mol
Entropy at 298.15 K (vibrations below 60 cm^-1 counted as 60): 625.0 J/(mol K)
Rotational constants (GHz): 0.316, 0.244, 0.191

## O=C[C@@](CCO)(Oc1cnn[nH]1)[C@@H](O)[C@]12CCO[C@H]1CCSC2, C14H21N3O5S

44
O=C[C@@](CCO)(Oc1cnn[nH]1)[C@@H](O)[C@]12CCO[C@H]1CCSC2
O -0.7339 2.8373 -1.6611
C 0.2648 2.2183 -1.4112
C 0.4985 1.4134 -0.1302
C 1.6058 2.1552 0.6385
C 1.2639 3.5905 1.0104
O 1.2781 4.4486 -0.1227
O -0.7517 1.4162 0.5607
C -0.7886 1.2048 1.8920
C -1.6175 1.7542 2.8361
N -1.3436 1.1619 4.0304
N -0.3913 0.2877 3.8729
N -0.0569 0.2950 2.5675
C 0.9869 0.0004 -0.5321
O 1.6734 -0.5596 0.5834
C -0.0415 -0.9948 -1.1228
C -1.1219 -0.3575 -2.0139
C -2.2203 -1.4256 -2.0460
O -1.9728 -2.2922 -0.9400
C -0.9592 -1.7254 -0.1134
C -0.3908 -2.8628 0.7192
C 0.3549 -3.9100 -0.0916
S 1.7241 -3.1978 -1.0388
C 0.7087 -2.0310 -1.9805
H 1.1293 2.2099 -2.0976
H 2.5020 2.1593 0.0145
H 1.8587 1.5972 1.5362
H 2.0286 3.9538 1.6952
H 0.3069 3.6403 1.5310
H 0.3769 4.5966 -0.4123
H -2.3738 2.5079 2.7229
H 0.6886 -0.2788 2.1917
H 1.7271 0.1911 -1.3219
H 2.0004 -1.4318 0.3007
H -1.5155 0.5395 -1.5477
H -0.7577 -0.1023 -3.0098
H -2.2002 -2.0278 -2.9548
H -3.2097 -0.9787 -1.9500
H -1.4047 -0.9838 0.5567
H 0.2560 -2.4625 1.4978
H -1.2366 -3.3406 1.2173
H -0.3131 -4.4066 -0.7938
H 0.7940 -4.6643 0.5584
H -0.0020 -2.6187 -2.5606
H 1.3756 -1.5267 -2.6807

Harmonic vibrations (cm^-1): 27, 40, 44, 80, 89, 106, 114, 123, 133, 151, 161, 175, 193, 214, 223, 228, 243, 263, 311, 327, 332, 344, 357, 361, 382, 404, 419, 449, 468, 493, 573, 607, 637, 652, 672, 682, 688, 697, 712, 756, 773, 790, 801, 826, 833, 837, 842, 861, 902, 914, 937, 951, 960, 979, 983, 1009, 1023, 1051, 1056, 1062, 1069, 1081, 1087, 1107, 1115, 1120, 1125, 1136, 1146, 1167, 1184, 1191, 1223, 1235, 1241, 1246, 1259, 1280, 1291, 1316, 1325, 1342, 1350, 1357, 1368, 1377, 1383, 1383, 1392, 1398, 1399, 1407, 1415, 1424, 1456, 1461, 1464, 1471, 1477, 1479, 1504, 1512, 1544, 1635, 1795, 2943, 2972, 3035, 3046, 3053, 3056, 3057, 3061, 3067, 3068, 3087, 3108, 3110, 3111, 3129, 3137, 3158, 3287, 3514, 3554, 3860
Zero-point energy: 947.8 kJ/mol
Entropy at 298.15 K (vibrations below 60 cm^-1 counted as 60): 629.4 J/(mol K)
Rotational constants (GHz): 0.356, 0.205, 0.176

## O=C[C@@](CCO)(Oc1cnn[nH]1)[C@H](O)[C@@]12CCO[C@@H]1CCSC2, C14H21N3O5S

44
O=C[C@@](CCO)(Oc1cnn[nH]1)[C@H](O)[C@@]12CCO[C@@H]1CCSC2
O 0.0687 1.1013 2.5775
C -0.6239 0.9298 1.6049
C -0.7525 -0.4052 0.8742
C -0.0277 -1.5494 1.5647
C -0.6998 -2.1255 2.8008
O -0.9630 -1.1817 3.8339
O -2.1681 -0.7551 0.7606
C -3.0981 -0.0076 1.4028
C -4.1426 0.7361 0.9218
N -4.8241 1.2349 1.9890
N -4.2478 0.8404 3.0905
N -3.2037 0.0692 2.7465
C -0.3546 -0.2210 -0.6228
O -0.7621 -1.3724 -1.3309
C 1.1090 0.0498 -1.0172
C 1.9980 -1.2122 -1.0399
C 2.1674 -1.5185 -2.5232
O 2.1241 -0.2517 -3.1613
C 1.0932 0.4772 -2.5252
C 1.3247 1.9540 -2.7703
C 2.7368 2.3963 -2.4168
S 3.2623 1.8270 -0.7681
C 1.7051 1.1612 -0.1485
H -1.2040 1.7585 1.1684
H 0.9848 -1.2183 1.8044
H 0.0558 -2.3659 0.8479
H -0.0722 -2.9305 3.1873
H -1.6640 -2.5543 2.5329
H -0.2353 -0.5526 3.8654
H -4.4389 0.9265 -0.0928
H -2.5660 -0.3302 3.4342
H -0.9435 0.6480 -0.9572
H -1.6950 -1.5077 -1.1383
H 2.9654 -0.9732 -0.6002
H 1.5603 -2.0508 -0.5094
H 1.3500 -2.1494 -2.8826
H 3.1203 -1.9803 -2.7681
H 0.1280 0.1813 -2.9496
H 1.1507 2.1690 -3.8253
H 0.5844 2.5274 -2.2074
H 2.8133 3.4810 -2.4495
H 3.4386 1.9702 -3.1284
H 1.9502 0.7923 0.8472
H 0.9957 1.9820 -0.0218

Harmonic vibrations (cm^-1): 27, 41, 64, 76, 80, 106, 117, 132, 156, 165, 181, 188, 203, 211, 214, 231, 252, 281, 287, 328, 352, 359, 371, 388, 397, 420, 427, 450, 477, 498, 545, 573, 585, 626, 662, 681, 693, 705, 719, 729, 758, 772, 812, 824, 826, 863, 870, 882, 905, 921, 930, 968, 975, 980, 990, 992, 1025, 1047, 1059, 1071, 1084, 1089, 1095, 1104, 1110, 1127, 1134, 1136, 1152, 1174, 1190, 1203, 1234, 1240, 1247, 1254, 1260, 1276, 1294, 1307, 1319, 1328, 1335, 1350, 1371, 1373, 1384, 1386, 1392, 1396, 1403, 1409, 1415, 1431, 1449, 1463, 1469, 1473, 1479, 1488, 1496, 1524, 1528, 1631, 1772, 2943, 2974, 3011, 3030, 3031, 3044, 3045, 3056, 3074, 3077, 3087, 3103, 3104, 3116, 3125, 3134, 3162, 3283, 3414, 3791, 3804
Zero-point energy: 948.9 kJ/mol
Entropy at 298.15 K (vibrations below 60 cm^-1 counted as 60): 625.5 J/(mol K)
Rotational constants (GHz): 0.461, 0.148, 0.146

## c1ccc(CO[C@@H]2CCCNC2)cc1, C12H17NO

31
c1ccc(CO[C@@H]2CCCNC2)cc1
C 3.8913 0.1892 -1.5905
C 2.9385 0.7658 -2.4204
C 1.7909 1.3336 -1.8727
C 1.5902 1.3372 -0.4961
C 0.3644 1.9758 0.1094
O -0.2148 1.1879 1.1307
C -0.8551 0.0144 0.6470
C -2.2617 0.3054 0.1447
C -2.9697 -0.9954 -0.2242
C -2.9440 -1.9606 0.9572
N -1.6051 -2.2116 1.4797
C -0.9021 -0.9761 1.8011
C 2.5506 0.7547 0.3315
C 3.6935 0.1833 -0.2119
H 4.7811 -0.2553 -2.0130
H 3.0831 0.7682 -3.4917
H 1.0448 1.7738 -2.5225
H 0.6314 2.9183 0.5871
H -0.3615 2.1980 -0.6791
H -0.2573 -0.4226 -0.1643
H -2.2362 0.9870 -0.7070
H -2.8051 0.8083 0.9494
H -3.9987 -0.7953 -0.5285
H -2.4668 -1.4596 -1.0776
H -3.5403 -1.5445 1.7742
H -3.3911 -2.9169 0.6867
H -1.0701 -2.7345 0.7969
H 0.1116 -1.2119 2.1229
H -1.4113 -0.4976 2.6421
H 2.3875 0.7467 1.4009
H 4.4318 -0.2658 0.4378

Harmonic vibrations (cm^-1): 19, 25, 40, 118, 165, 196, 232, 297, 334, 348, 408, 410, 442, 461, 476, 499, 572, 622, 628, 711, 752, 772, 815, 822, 864, 873, 890, 925, 936, 968, 979, 991, 1008, 1016, 1020, 1048, 1054, 1060, 1105, 1121, 1131, 1148, 1173, 1177, 1195, 1199, 1234, 1243, 1286, 1300, 1326, 1334, 1343, 1347, 1354, 1379, 1389, 1394, 1400, 1416, 1482, 1488, 1490, 1491, 1500, 1502, 1508, 1532, 1635, 1654, 2982, 3017, 3020, 3026, 3029, 3035, 3073, 3081, 3087, 3091, 3099, 3168, 3180, 3188, 3196, 3207, 3511
Zero-point energy: 718.2 kJ/mol
Entropy at 298.15 K (vibrations below 60 cm^-1 counted as 60): 460.8 J/(mol K)
Rotational constants (GHz): 1.384, 0.353, 0.342

## C=Cc1nc(Br)co1, C5H4BrNO

12
C=Cc1nc(Br)co1
C 0.9165 -2.2292 0.2686
C -0.2300 -1.5457 0.2351
C -0.3086 -0.1139 0.0337
N -1.3912 0.6046 -0.0107
C -0.9293 1.8848 -0.2198
Br -2.0749 3.3389 -0.3684
C 0.4193 1.8864 -0.2934
O 0.8343 0.5957 -0.1306
H 0.9147 -3.2969 0.4227
H 1.8690 -1.7354 0.1430
H -1.1874 -2.0296 0.3592
H 1.1676 2.6403 -0.4392

Harmonic vibrations (cm^-1): 77, 155, 192, 267, 298, 348, 532, 585, 641, 690, 757, 789, 953, 960, 967, 1015, 1037, 1144, 1179, 1262, 1309, 1370, 1438, 1561, 1575, 1694, 3166, 3211, 3263, 3312
Zero-point energy: 213.8 kJ/mol
Entropy at 298.15 K (vibrations below 60 cm^-1 counted as 60): 362.5 J/(mol K)
Rotational constants (GHz): 6.738, 0.609, 0.559